## Tautomeric equilibria (computed, isolated molecules, 298.15 K, machine-learned potential, ±1.7 kJ/mol)

| tautomer A | tautomer B | ΔH (A to B) (kJ/mol) | ΔG (A to B) (kJ/mol) | B at equilibrium (%) |
| --- | --- | --- | --- | --- |
| CSc1ccc(S)cn1 | CSC1=NCC(=S)C=C1 | 89.9 | 92.3 | <1 |
| ON=CC1CCOCC1 | O=NCC1CCOCC1 | 64.1 | 63.3 | <1 |
| C=CNC(C=C)COC | C=CC(COC)N=CC | -19.6 | -23.6 | >99 |
| CSc1cnccc1O | CSC1C=NC=CC1=O | 100.2 | 98.3 | <1 |
| CSc1cnccc1O | CSc1c[nH]ccc1=O | 21.7 | 21.6 | <1 |